**Computed bond dissociation enthalpies (gas phase, 298.15 K, ±0.5 kcal/mol)**

**CC(CCF)C(C)(C)C**

bond: radicals formed, bond dissociation enthalpy (kcal/mol)
C-F: [CH2]CC(C)C(C)(C)C + [F] (fluorine atom), 112.7
C-H: [CH2]C(C)(C)C(C)CCF + [H] (hydrogen atom), 101.3
C-H: [CH2]C(CCF)C(C)(C)C + [H] (hydrogen atom), 100.3
C-H: CC(C[CH]F)C(C)(C)C + [H] (hydrogen atom), 99.1
C-H: CC([CH]CF)C(C)(C)C + [H] (hydrogen atom), 98.8
C-H: C[C](CCF)C(C)(C)C + [H] (hydrogen atom), 96.7
C-C: [CH2]C(C)C(C)(C)C + [CH2]F, 90.7
C-C: C[CH]C(C)(C)C + [CH2]CF, 86.6
C-C: [CH3] (methyl radical) + CC(C)(C)[CH]CCF, 86.3
C-C: C[C](C)C(C)CCF + [CH3] (methyl radical), 84.9
C-C: C[CH]CCF + C[C](C)C (tert-butyl radical), 82.0

**CC(C)COC(=O)C(N)[N+](=O)[O-]**

N-H: CC(C)COC(=O)C([NH])[N+](=O)[O-] + [H] (hydrogen atom), 107.1
C-O: CC(C)C[O] + NC([C]=O)[N+](=O)[O-], 103.1
C-H: [CH2]C(C)COC(=O)C(N)[N+](=O)[O-] + [H] (hydrogen atom), 102.1
C-H: CC(C)[CH]OC(=O)C(N)[N+](=O)[O-] + [H] (hydrogen atom), 99.8
C-H: C[C](C)COC(=O)C(N)[N+](=O)[O-] + [H] (hydrogen atom), 98.8
C-O: [CH2]C(C)C + NC(C([O])=O)[N+](=O)[O-], 95.5
C-N: CC(C)COC(=O)[CH][N+](=O)[O-] + [NH2] (amino radical), 90.6
C-C: C[CH]C (isopropyl radical) + [CH2]OC(=O)C(N)[N+](=O)[O-], 90.4
C-C: [CH3] (methyl radical) + C[CH]COC(=O)C(N)[N+](=O)[O-], 89.0
C-H: CC(C)COC(=O)[C](N)[N+](=O)[O-] + [H] (hydrogen atom), 81.8
C-C: CC(C)CO[C]=O + N[CH][N+](=O)[O-], 74.5
C-N: CC(C)COC(=O)[CH]N + O=[N+][O-], 42.6